# Computed isomers (isolated molecules, 298.15 K)

## C7H10ClNO2 (±2 kJ/mol)

| isomer | ΔH relative to the lowest isomer listed (kJ/mol) |
| --- | --- |
| C=C[C@H](CC(=O)O)N/C=C\Cl | 37 |
| C=C[C@H](O/C=C/CCl)C(N)=O | 71 |
| C=C[C@H](Cl)N/C=C\CC(=O)O | 24 |
| CC(=O)NC/C=C\C(=O)CCl | 0 |
| C=C[C@H](Cl)N/C=C\C(=O)OC | 43 |
| C=C[C@H](N/C=C\Cl)OC(C)=O | 50 |

## C5H5F3N2O (±2 kJ/mol)

| isomer | ΔH relative to the lowest isomer listed (kJ/mol) |
| --- | --- |
| NCc1cc(C(F)(F)F)on1 | 157 |
| COc1c[nH]c(C(F)(F)F)n1 | 49 |
| COc1nc(C(F)(F)F)c[nH]1 | 20 |
| OCc1cc(C(F)(F)F)[nH]n1 | 68 |
| OCc1cc(C(F)(F)F)n[nH]1 | 61 |
| COc1cc(C(F)(F)F)n[nH]1 | 96 |
| COc1cc(C(F)(F)F)[nH]n1 | 92 |
| OCc1nc(C(F)(F)F)c[nH]1 | 0 |

## C5H9BrO4 (±1.9 kJ/mol)

| isomer | ΔH relative to the lowest isomer listed (kJ/mol) |
| --- | --- |
| O=C(O)CCOCOCBr | 83 |
| COC(=O)COCOCBr | 134 |
| O=C(O)C[C@H](O)[C@@H](O)CBr | 0 |
| CC(=O)OC[C@H](O)[C@H](O)Br | 36 |
| COCCOC(=O)OCBr | 116 |
| COC(Br)(CC(=O)O)OC | 75 |
| CC(=O)O[C@H](O)[C@@H](O)CBr | 18 |
| CC(=O)OCOCOCBr | 103 |
| CO[C@](O)(CBr)CC(=O)O | 26 |

## C7H16BNO3 (±0.9 kJ/mol)

| isomer | ΔH relative to the lowest isomer listed (kJ/mol) |
| --- | --- |
| N[C@]1(B(O)O)CCC[C@H](CO)C1 | 1 |
| N[C@]1(B(O)O)CCC[C@@H](CO)C1 | 0 |

## C7H14Si (±0.8 kJ/mol)

| isomer | ΔH relative to the lowest isomer listed (kJ/mol) |
| --- | --- |
| [SiH3][C@H]1C[C@@H]1C1CCC1 | 0 |
| [SiH3][C@H]1C[C@H]1C1CCC1 | 4 |

## C6H10O2S (±0.8 kJ/mol)

| isomer | ΔH relative to the lowest isomer listed (kJ/mol) |
| --- | --- |
| C=COC/C=C/[S@](C)=O | 0 |
| C=COC/C=C\[S@](C)=O | 13 |

## C12H15F3N4O3S (±1.4 kJ/mol)

| isomer | ΔH relative to the lowest isomer listed (kJ/mol) |
| --- | --- |
| CS[C@]1(OC(F)(F)F)[C@H](NC(=O)c2ccn[nH]2)NC[C@H]1C(C)=O | 19 |
| CS[C@]1(OC(F)(F)F)[C@@H](NC(=O)c2ccn[nH]2)NC[C@H]1C(C)=O | 5 |
| CS[C@]1(OC(F)(F)F)[C@H](NC(=O)c2ccn[nH]2)NC[C@@H]1C(C)=O | 0 |
| CS[C@]1(OC(F)(F)F)[C@@H](NC(=O)c2ccn[nH]2)NC[C@@H]1C(C)=O | 26 |

## C8H14N4O3S (±3 kJ/mol)

| isomer | ΔH relative to the lowest isomer listed (kJ/mol) |
| --- | --- |
| CO[C@](NN)(Oc1cnn(C)c1C=O)SC | 151 |
| C[C@@H]1CC[C@@H](NS(=O)(=O)c2nnon2)CC1 | 183 |
| CC(C)c1nncc([C@H](CO)S(N)(=O)=O)n1 | 0 |
| NS(=O)(=O)[C@H]1CCC[C@@H]1CNc1cnon1 | 106 |
| Cc1ncc(NN)c(CCO)c1S(N)(=O)=O | 30 |
| COC1(S(=O)(=O)c2nn[nH]n2)CCCCC1 | 116 |
| COC[C@H](C)O/N=C/c1nsc(CNO)n1 | 281 |